**Computed enthalpies of isomers (isolated molecules, 298.15 K)**

C9H14O3 (±0.9 kJ/mol):

isomer: relative enthalpy (kJ/mol)
- C=CC[C@@H](C[C@@H]1CO1)OC(C)=O: 1
- C=CC[C@@H](C[C@H]1CO1)OC(C)=O: 0

C17H22N6S (±4 kJ/mol):

- C#CCC(C)(C)c1ncc(SC2NCCCN2)c2ncc(N)nc12: 112
- CN[C@@]1(SC[C@@H]2CCCc3cccc(N)c32)CNc2ncnnc21: 0

C10H16BN3O4S (±1.2 kJ/mol):

- C[C@H]([C@@H]1CCCCS1)[C@@H](B(O)O)C(=O)c1nnon1: 22
- C[C@@H]([C@@H]1CCCCS1)[C@@H](B(O)O)C(=O)c1nnon1: 11
- C[C@@H]([C@H]1CCCCS1)[C@@H](B(O)O)C(=O)c1nnon1: 10
- C[C@@H]([C@@H]1CCCCS1)[C@H](B(O)O)C(=O)c1nnon1: 0

C9H16N6O (±1.1 kJ/mol):

- N[C@@H](NC(=O)N[C@H]1CCCN1)c1cc[nH]n1: 12
- N[C@@H](NC(=O)N[C@@H]1CCCN1)c1cc[nH]n1: 0

C8H8N2O (±0.9 kJ/mol):

- CC#C[C@@H]1NC(=O)[C@H]1CC#N: 3
- CC#C[C@@H]1NC(=O)[C@@H]1CC#N: 0

C10H7FN2O (±3 kJ/mol):

- N#CC(O)(C#N)Cc1ccc(F)cc1: 202
- N#Cc1ccc(C[C@@](O)(F)C#N)cc1: 143
- O=CCc1ccc2cc(F)cnc2n1: 133
- Oc1ccnc(-c2ccc(F)cc2)n1: 54
- NC(=O)c1ccc2ccc(F)cc2n1: 6
- NC(=O)c1ccc2ccc(F)nc2c1: 0

C13H24N2O3S (±1.2 kJ/mol):

- CCC[C@@]1(CCO)CC[C@@H]1/N=N/[C@@H]1CS[C@H](CO)O1: 9
- CCC[C@@]1(CCO)CC[C@@H]1/N=N/[C@H]1CS[C@@H](CO)O1: 9
- CCC[C@@]1(CCO)CC[C@H]1/N=N/[C@H]1CS[C@@H](CO)O1: 0

C16H19FO (±1.2 kJ/mol):

- C=C[C@@H](CC(C)=O)C[C@@H](C=C)c1ccc(F)cc1: 3
- C=C[C@@H](CC(C)=O)C[C@H](C=C)c1ccc(F)cc1: 0